Calculated bond dissociation enthalpies (gas phase, 298.15 K, some bonds left out, from a machine-learned potential, ±0.5 kcal/mol)

C#CC(=O)CC(=O)O

bond	radicals formed	bond dissociation enthalpy (kcal/mol)
C-C	C#C[C]=O + [CH2]C(=O)O	76.7
C-C	C#CC([CH2])=O + O=[C]O	83.4
C-H	C#CC(=O)[CH]C(=O)O + [H]	91.1
C-O	C#CC(=O)C[C]=O + [OH]	109.1
O-H	C#CC(=O)CC([O])=O + [H]	110.7
C-C	[C]#C + O=[C]CC(=O)O	114.8
C-H	[C]#CC(=O)CC(=O)O + [H]	132.8

C=CCC(=O)CC(=O)O

bond	radicals formed	bond dissociation enthalpy (kcal/mol)
C-C	[CH2]C=C + O=[C]CC(=O)O	70.1
C-C	C=CC[C]=O + [CH2]C(=O)O	78.1
C-H	C=C[CH]C(=O)CC(=O)O + [H]	80.0
C-C	[CH2]C(=O)CC=C + O=[C]O	85.2
C-H	C=CCC(=O)[CH]C(=O)O + [H]	91.4
C-C	[CH]=C + [CH2]C(=O)CC(=O)O	94.4
C-H	C=[C]CC(=O)CC(=O)O + [H]	108.4
C-O	C=CCC(=O)C[C]=O + [OH]	109.0
O-H	C=CCC(=O)CC([O])=O + [H]	110.1
C-H	[CH]=CCC(=O)CC(=O)O + [H]	111.5

CS(=O)(=O)C(=O)CC(=O)O

bond	radicals formed	bond dissociation enthalpy (kcal/mol)
C-S	C[S](=O)=O + O=[C]CC(=O)O	58.3
C-S	[CH3] + O=C(O)CC(=O)[S](=O)=O	69.2
C-C	[CH2]C(=O)S(C)(=O)=O + O=[C]O	83.1
C-H	CS(=O)(=O)C(=O)[CH]C(=O)O + [H]	94.1
C-H	[CH2]S(=O)(=O)C(=O)CC(=O)O + [H]	105.2
C-O	CS(=O)(=O)C(=O)C[C]=O + [OH]	109.1
O-H	CS(=O)(=O)C(=O)CC([O])=O + [H]	111.6

N#CC(=O)CC(=O)O

bond	radicals formed	bond dissociation enthalpy (kcal/mol)
C-C	N#C[C]=O + [CH2]C(=O)O	79.6
C-C	[CH2]C(=O)C#N + O=[C]O	82.1
C-H	N#CC(=O)[CH]C(=O)O + [H]	93.0
C-C	[C]#N + O=[C]CC(=O)O	104.4
C-O	N#CC(=O)C[C]=O + [OH]	109.6
O-H	N#CC(=O)CC([O])=O + [H]	112.3

O=C(O)CC(=O)CC(=O)O

bond	radicals formed	bond dissociation enthalpy (kcal/mol)
C-C	[CH2]C(=O)O + O=[C]CC(=O)O	80.5
C-C	O=[C]O + [CH2]C(=O)CC(=O)O	86.2
C-H	O=C(O)[CH]C(=O)CC(=O)O + [H]	92.5
C-O	O=[C]CC(=O)CC(=O)O + [OH]	109.5
O-H	[O]C(=O)CC(=O)CC(=O)O + [H]	111.2

C#CC(=O)CCC(=O)C1CC1

bond	radicals formed	bond dissociation enthalpy (kcal/mol)
C-C	C#CC([CH2])=O + [CH2]C(=O)C1CC1	79.6
C-C	C#C[C]=O + [CH2]CC(=O)C1CC1	85.0
C-C	C#CC(=O)C[CH2] + O=[C]C1CC1	85.9
C-H	C#CC(=O)[CH]CC(=O)C1CC1 + [H]	92.3
C-H	C#CC(=O)C[CH]C(=O)C1CC1 + [H]	93.4
C-C	C#CC(=O)CC[C]=O + [CH]1CC1	97.2
C-H	C#CC(=O)CCC(=O)[C]1CC1 + [H]	105.4
C-H	C#CC(=O)CCC(=O)C1[CH]C1 + [H]	109.5
C-C	[C]#C + O=[C]CCC(=O)C1CC1	115.7
C-H	[C]#CC(=O)CCC(=O)C1CC1 + [H]	132.1

C#CC(=O)CCC(=O)c1ccco1

bond	radicals formed	bond dissociation enthalpy (kcal/mol)
C-C	C#CC([CH2])=O + [CH2]C(=O)c1ccco1	79.1
C-C	C#C[C]=O + [CH2]CC(=O)c1ccco1	84.9
C-C	C#CC(=O)C[CH2] + O=[C]c1ccco1	87.1
C-H	C#CC(=O)[CH]CC(=O)c1ccco1 + [H]	92.4
C-H	C#CC(=O)C[CH]C(=O)c1ccco1 + [H]	93.0
C-C	C#CC(=O)CC[C]=O + [c]1ccco1	108.1
C-C	[C]#C + O=[C]CCC(=O)c1ccco1	115.7
C-H	C#CC(=O)CCC(=O)c1cc[c]o1 + [H]	119.6
C-H	C#CC(=O)CCC(=O)c1c[c]co1 + [H]	120.2
C-H	C#CC(=O)CCC(=O)c1[c]cco1 + [H]	121.0
C-H	[C]#CC(=O)CCC(=O)c1ccco1 + [H]	132.1

C#CC(=O)CCC=O

bond	radicals formed	bond dissociation enthalpy (kcal/mol)
C-C	C#CC([CH2])=O + [CH2]C=O	77.9
C-C	C#CC(=O)C[CH2] + [CH]=O	84.4
C-C	C#C[C]=O + [CH2]CC=O	84.6
C-H	C#CC(=O)CC[C]=O + [H]	90.2
C-H	C#CC(=O)C[CH]C=O + [H]	92.2
C-H	C#CC(=O)[CH]CC=O + [H]	92.6
C-C	[C]#C + O=[C]CCC=O	115.8
C-H	[C]#CC(=O)CCC=O + [H]	132.3